Bonds broken and formed, computed (gas phase, 298.15 K, bond dissociation enthalpies in kJ/mol, from a machine-learned potential, ±2 kJ/mol)

N#CCNC(=O)NCF + N -> NNC(=O)NCF + CC#N
Broken: N-C in N#CCNC(=O)NCF 340.5, N-H in N 448.6
Formed: N-N in NNC(=O)NCF 309.6, C-H in CC#N 403.1
ΔH = 789.1 - 712.7 = 76.4 kJ/mol

NC(=O)CNC(=O)NCC1CC1 + S -> O=C(NCS)NCC1CC1 + NC=O
Broken: C-C in NC(=O)CNC(=O)NCC1CC1 347.9, S-H in S 380.5
Formed: C-S in O=C(NCS)NCC1CC1 292.7, C-H in NC=O 392.6
ΔH = 728.4 - 685.3 = 43.1 kJ/mol